Acidities (calculated, gas phase, 298.15 K, from a machine-learned potential, ±0.5 kcal/mol):

**O=C(O)c1ncco1**

ion formed	atom	deprotonation enthalpy (kcal/mol)
O=C([O-])c1ncco1	O	335.9

**CCc1cc(CN)cc(CO)c1**

ion formed	atom	deprotonation enthalpy (kcal/mol)
CCc1cc(CN)cc(C[O-])c1	O	367.6
CCc1cc(C[NH-])cc(CO)c1	N	388.0